Conformers of O=C(O)C/C(COc1ccccc1)=N/O (computed, isolated molecules, atoms numbered as in the SMILES, hydrogens last, ±0.004 eV)

conformer,shape,energy above the lowest (eV)
1,O1-C2-O3-H16 0°; O1-C2-C4-C5 -12°; C2-C4-C5-C6 -58°; C4-C5-C6-O7 -26°; C5-C6-O7-C8 -72°,0.000
2,O1-C2-O3-H16 0°; O1-C2-C4-C5 -17°; C2-C4-C5-C6 -60°; C4-C5-C6-O7 -15°; C5-C6-O7-C8 176°,0.016
3,O1-C2-O3-H16 -1°; O1-C2-C4-C5 152°; C2-C4-C5-C6 -53°; C4-C5-C6-O7 -15°; C5-C6-O7-C8 -77°,0.041